Computed positions (Å), relaxed positions (Å), forces (eV/Å, ±0.009) and work on the way back, half of force times distance (eV), distorted molecules. Atoms in the order of the SMILES, hydrogens last

## CC/C(O)=C\F

| atom | x (Å) | y (Å) | z (Å) | x0 (Å) | y0 (Å) | z0 (Å) | Fx (eV/Å) | Fy (eV/Å) | Fz (eV/Å) | work (eV) |
| --- | --- | --- | --- | --- | --- | --- | --- | --- | --- | --- |
| C1 | 1.725 | -0.241 | -0.055 | 1.690 | -0.351 | -0.022 | 0.483 | -3.303 | 0.725 | 0.185 |
| C2 | 0.343 | -0.973 | -0.053 | 0.251 | -0.859 | 0.038 | 0.319 | 7.493 | 6.605 | 0.713 |
| C3 | -0.724 | 0.247 | 0.189 | -0.725 | 0.250 | 0.227 | 3.410 | -1.682 | 2.296 | 0.039 |
| O4 | -0.553 | 0.859 | 1.451 | -0.600 | 0.863 | 1.446 | -2.577 | 2.181 | -1.532 | 0.069 |
| C5 | -1.562 | 0.707 | -0.670 | -1.626 | 0.644 | -0.670 | -1.360 | -1.742 | -3.704 | 0.098 |
| F6 | -1.725 | -0.032 | -1.889 | -1.724 | 0.030 | -1.868 | 0.351 | 1.162 | 1.581 | 0.053 |
| H7 | 2.486 | -1.092 | -0.105 | 2.384 | -1.184 | -0.115 | -0.621 | 1.245 | -0.104 | -0.025 |
| H8 | 1.900 | 0.239 | 0.914 | 1.941 | 0.203 | 0.879 | -0.238 | 0.119 | -0.446 | 0.001 |
| H9 | 1.871 | 0.402 | -0.880 | 1.829 | 0.306 | -0.879 | 0.067 | 0.736 | -0.731 | -0.037 |
| H10 | 0.011 | -1.396 | -0.849 | -0.005 | -1.397 | -0.872 | -1.484 | -3.418 | -4.807 | 0.069 |
| H11 | 0.244 | -1.388 | 0.949 | 0.139 | -1.549 | 0.876 | 0.037 | -1.226 | -0.572 | 0.118 |
| H12 | -1.235 | 1.671 | 1.417 | -1.216 | 1.597 | 1.502 | 2.368 | -2.628 | 0.473 | 0.140 |
| H13 | -2.296 | 1.447 | -0.607 | -2.336 | 1.447 | -0.542 | -0.755 | 1.063 | 0.218 | 0.022 |

Sum of the work: 1.445 eV. Energy above the relaxed shape: 1.480 eV

## O=C(OC[SiH3])OCCl

| atom | x (Å) | y (Å) | z (Å) | x0 (Å) | y0 (Å) | z0 (Å) | Fx (eV/Å) | Fy (eV/Å) | Fz (eV/Å) | work (eV) |
| --- | --- | --- | --- | --- | --- | --- | --- | --- | --- | --- |
| O1 | 0.475 | -1.379 | 1.171 | 0.394 | -1.371 | 1.073 | -4.347 | 4.071 | -4.648 | 0.420 |
| C2 | -0.312 | -0.705 | 0.274 | -0.311 | -0.821 | 0.276 | 2.100 | -7.663 | 4.856 | 0.450 |
| O3 | -0.033 | 0.306 | -0.390 | -0.055 | 0.315 | -0.363 | 0.576 | 2.830 | -1.017 | -0.007 |
| C4 | 1.217 | 0.947 | -0.044 | 1.224 | 0.901 | -0.036 | -0.119 | 0.146 | 1.533 | 0.002 |
| Si5 | 1.344 | 2.527 | -1.025 | 1.367 | 2.516 | -0.993 | 0.939 | -0.158 | -1.239 | -0.008 |
| O6 | -1.503 | -1.227 | -0.203 | -1.515 | -1.257 | -0.148 | 0.633 | 0.156 | 1.206 | 0.027 |
| C7 | -1.964 | -2.353 | 0.529 | -1.981 | -2.407 | 0.507 | -0.765 | -2.065 | -1.670 | 0.081 |
| Cl8 | -2.731 | -1.952 | 2.037 | -2.786 | -1.991 | 2.036 | -0.065 | 0.366 | 0.598 | -0.006 |
| H9 | 1.979 | 0.247 | -0.280 | 2.017 | 0.201 | -0.301 | 0.855 | -0.561 | -0.341 | 0.033 |
| H10 | 1.290 | 1.046 | 1.085 | 1.282 | 1.060 | 1.040 | -0.295 | 0.144 | -1.335 | 0.032 |
| H11 | 0.313 | 3.426 | -0.621 | 0.313 | 3.449 | -0.560 | -0.701 | 0.568 | 0.211 | 0.013 |
| H12 | 2.674 | 3.126 | -0.665 | 2.696 | 3.083 | -0.695 | -0.391 | -0.224 | -0.268 | 0.005 |
| H13 | 1.208 | 2.227 | -2.548 | 1.245 | 2.251 | -2.437 | 0.210 | 0.224 | 1.304 | 0.079 |
| H14 | -2.793 | -2.925 | -0.068 | -2.723 | -2.850 | -0.143 | 1.727 | 1.567 | 0.651 | 0.095 |
| H15 | -1.135 | -3.060 | 0.699 | -1.168 | -3.081 | 0.744 | -0.358 | 0.602 | 0.159 | 0.003 |

Sum of the work: 1.219 eV. Energy above the relaxed shape: 1.357 eV